## Effects of one substituent (calculated, gas phase)

### Length of the C-C bond

{"substituent": "chloro", "molecule": "OB(O)CC(=S)OCCl", "length_of_the_c_c_bond_angstrom": 1.489}
{"substituent": "4-cyanophenyl", "molecule": "N#Cc1ccc(COC(=S)CB(O)O)cc1", "length_of_the_c_c_bond_angstrom": 1.490}
{"substituent": "formyl", "molecule": "O=CCOC(=S)CB(O)O", "length_of_the_c_c_bond_angstrom": 1.483}
{"substituent": "H", "molecule": "COC(=S)CB(O)O", "length_of_the_c_c_bond_angstrom": 1.491}
{"substituent": "cyclobutyl", "molecule": "OB(O)CC(=S)OCC1CCC1", "length_of_the_c_c_bond_angstrom": 1.492}
{"substituent": "methylthio", "molecule": "CSCOC(=S)CB(O)O", "length_of_the_c_c_bond_angstrom": 1.485}

### Length of the C=O bond

{"substituent": "bromo", "molecule": "C#CCNC(=O)CBr", "length_of_the_c_o_bond_angstrom": 1.220}
{"substituent": "hydroxymethyl", "molecule": "C#CCNC(=O)CCO", "length_of_the_c_o_bond_angstrom": 1.225}
{"substituent": "methylsulfonyl", "molecule": "C#CCNC(=O)CS(C)(=O)=O", "length_of_the_c_o_bond_angstrom": 1.216}
{"substituent": "peroxycarboxy", "molecule": "C#CCNC(=O)CC(=O)OO", "length_of_the_c_o_bond_angstrom": 1.217}
{"substituent": "acetoxy", "molecule": "C#CCNC(=O)COC(C)=O", "length_of_the_c_o_bond_angstrom": 1.218}
{"substituent": "cyano", "molecule": "C#CCNC(=O)CC#N", "length_of_the_c_o_bond_angstrom": 1.215}
{"substituent": "methoxy", "molecule": "C#CCNC(=O)COC", "length_of_the_c_o_bond_angstrom": 1.219}
{"substituent": "carboxy", "molecule": "C#CCNC(=O)CC(=O)O", "length_of_the_c_o_bond_angstrom": 1.219}
{"substituent": "methylthio", "molecule": "C#CCNC(=O)CSC", "length_of_the_c_o_bond_angstrom": 1.217}
{"substituent": "H", "molecule": "C#CCNC(C)=O", "length_of_the_c_o_bond_angstrom": 1.219}
{"substituent": "benzyl", "molecule": "C#CCNC(=O)CCc1ccccc1", "length_of_the_c_o_bond_angstrom": 1.220}
{"substituent": "formyl", "molecule": "C#CCNC(=O)CC=O", "length_of_the_c_o_bond_angstrom": 1.220}
{"substituent": "methyl", "molecule": "C#CCNC(=O)CC", "length_of_the_c_o_bond_angstrom": 1.219}
{"substituent": "phenyl", "molecule": "C#CCNC(=O)Cc1ccccc1", "length_of_the_c_o_bond_angstrom": 1.219}
{"substituent": "vinyl", "molecule": "C#CCNC(=O)CC=C", "length_of_the_c_o_bond_angstrom": 1.219}
{"substituent": "ethyl", "molecule": "C#CCNC(=O)CCC", "length_of_the_c_o_bond_angstrom": 1.220}
{"substituent": "4-cyanophenyl", "molecule": "C#CCNC(=O)Cc1ccc(C#N)cc1", "length_of_the_c_o_bond_angstrom": 1.218}
{"substituent": "ethynyl", "molecule": "C#CCNC(=O)CC#C", "length_of_the_c_o_bond_angstrom": 1.218}
{"substituent": "mercapto", "molecule": "C#CCNC(=O)CS", "length_of_the_c_o_bond_angstrom": 1.220}
{"substituent": "acetamido", "molecule": "C#CCNC(=O)CNC(C)=O", "length_of_the_c_o_bond_angstrom": 1.219}
{"substituent": "trifluoromethyl", "molecule": "C#CCNC(=O)CC(F)(F)F", "length_of_the_c_o_bond_angstrom": 1.217}
{"substituent": "acetyl", "molecule": "C#CCNC(=O)CC(C)=O", "length_of_the_c_o_bond_angstrom": 1.220}
{"substituent": "isopropyl", "molecule": "C#CCNC(=O)CC(C)C", "length_of_the_c_o_bond_angstrom": 1.220}
{"substituent": "nitro", "molecule": "C#CCNC(=O)C[N+](=O)[O-]", "length_of_the_c_o_bond_angstrom": 1.216}
{"substituent": "difluoromethyl", "molecule": "C#CCNC(=O)CC(F)F", "length_of_the_c_o_bond_angstrom": 1.219}
{"substituent": "methoxycarbonyl", "molecule": "C#CCNC(=O)CC(=O)OC", "length_of_the_c_o_bond_angstrom": 1.220}
{"substituent": "amino", "molecule": "C#CCNC(=O)CN", "length_of_the_c_o_bond_angstrom": 1.219}
{"substituent": "4-aminophenyl", "molecule": "C#CCNC(=O)Cc1ccc(N)cc1", "length_of_the_c_o_bond_angstrom": 1.219}
{"substituent": "fluoro", "molecule": "C#CCNC(=O)CF", "length_of_the_c_o_bond_angstrom": 1.218}
{"substituent": "cyclopropyl", "molecule": "C#CCNC(=O)CC1CC1", "length_of_the_c_o_bond_angstrom": 1.220}
{"substituent": "tert-butyl", "molecule": "C#CCNC(=O)CC(C)(C)C", "length_of_the_c_o_bond_angstrom": 1.218}
{"substituent": "aminomethyl", "molecule": "C#CCNC(=O)CCN", "length_of_the_c_o_bond_angstrom": 1.222}
{"substituent": "hydroxy", "molecule": "C#CCNC(=O)CO", "length_of_the_c_o_bond_angstrom": 1.222}
{"substituent": "chloro", "molecule": "C#CCNC(=O)CCl", "length_of_the_c_o_bond_angstrom": 1.219}
{"substituent": "dimethylamino", "molecule": "C#CCNC(=O)CN(C)C", "length_of_the_c_o_bond_angstrom": 1.217}
{"substituent": "carbamoyl", "molecule": "C#CCNC(=O)CC(N)=O", "length_of_the_c_o_bond_angstrom": 1.225}

{"substituent": "acetoxy", "molecule": "CC(=O)NCC(=O)NCOC(C)=O", "length_of_the_c_o_bond_angstrom": 1.216}
{"substituent": "vinyl", "molecule": "C=CCNC(=O)CNC(C)=O", "length_of_the_c_o_bond_angstrom": 1.221}
{"substituent": "benzyl", "molecule": "CC(=O)NCC(=O)NCCc1ccccc1", "length_of_the_c_o_bond_angstrom": 1.223}
{"substituent": "acetyl", "molecule": "CC(=O)CNC(=O)CNC(C)=O", "length_of_the_c_o_bond_angstrom": 1.219}
{"substituent": "fluoro", "molecule": "CC(=O)NCC(=O)NCF", "length_of_the_c_o_bond_angstrom": 1.214}
{"substituent": "methylthio", "molecule": "CSCNC(=O)CNC(C)=O", "length_of_the_c_o_bond_angstrom": 1.220}
{"substituent": "phenyl", "molecule": "CC(=O)NCC(=O)NCc1ccccc1", "length_of_the_c_o_bond_angstrom": 1.220}
{"substituent": "carboxy", "molecule": "CC(=O)NCC(=O)NCC(=O)O", "length_of_the_c_o_bond_angstrom": 1.218}
{"substituent": "isopropyl", "molecule": "CC(=O)NCC(=O)NCC(C)C", "length_of_the_c_o_bond_angstrom": 1.221}
{"substituent": "amino", "molecule": "CC(=O)NCC(=O)NCN", "length_of_the_c_o_bond_angstrom": 1.223}
{"substituent": "nitro", "molecule": "CC(=O)NCC(=O)NC[N+](=O)[O-]", "length_of_the_c_o_bond_angstrom": 1.213}
{"substituent": "aminomethyl", "molecule": "CC(=O)NCC(=O)NCCN", "length_of_the_c_o_bond_angstrom": 1.222}
{"substituent": "hydroxymethyl", "molecule": "CC(=O)NCC(=O)NCCO", "length_of_the_c_o_bond_angstrom": 1.219}
{"substituent": "formyl", "molecule": "CC(=O)NCC(=O)NCC=O", "length_of_the_c_o_bond_angstrom": 1.221}
{"substituent": "acetamido", "molecule": "CC(=O)NCNC(=O)CNC(C)=O", "length_of_the_c_o_bond_angstrom": 1.216}
{"substituent": "ethynyl", "molecule": "C#CCNC(=O)CNC(C)=O", "length_of_the_c_o_bond_angstrom": 1.219}
{"substituent": "carbamoyl", "molecule": "CC(=O)NCC(=O)NCC(N)=O", "length_of_the_c_o_bond_angstrom": 1.228}
{"substituent": "chloro", "molecule": "CC(=O)NCC(=O)NCCl", "length_of_the_c_o_bond_angstrom": 1.214}
{"substituent": "4-cyanophenyl", "molecule": "CC(=O)NCC(=O)NCc1ccc(C#N)cc1", "length_of_the_c_o_bond_angstrom": 1.220}
{"substituent": "dimethylamino", "molecule": "CC(=O)NCC(=O)NCN(C)C", "length_of_the_c_o_bond_angstrom": 1.220}
{"substituent": "hydroxy", "molecule": "CC(=O)NCC(=O)NCO", "length_of_the_c_o_bond_angstrom": 1.224}
{"substituent": "methoxy", "molecule": "COCNC(=O)CNC(C)=O", "length_of_the_c_o_bond_angstrom": 1.219}
{"substituent": "mercapto", "molecule": "CC(=O)NCC(=O)NCS", "length_of_the_c_o_bond_angstrom": 1.220}
{"substituent": "methyl", "molecule": "CCNC(=O)CNC(C)=O", "length_of_the_c_o_bond_angstrom": 1.221}
{"substituent": "trifluoromethyl", "molecule": "CC(=O)NCC(=O)NCC(F)(F)F", "length_of_the_c_o_bond_angstrom": 1.216}
{"substituent": "H", "molecule": "CNC(=O)CNC(C)=O", "length_of_the_c_o_bond_angstrom": 1.221}
{"substituent": "tert-butyl", "molecule": "CC(=O)NCC(=O)NCC(C)(C)C", "length_of_the_c_o_bond_angstrom": 1.221}
{"substituent": "methylsulfonyl", "molecule": "CC(=O)NCC(=O)NCS(C)(=O)=O", "length_of_the_c_o_bond_angstrom": 1.220}
{"substituent": "methoxycarbonyl", "molecule": "COC(=O)CNC(=O)CNC(C)=O", "length_of_the_c_o_bond_angstrom": 1.218}
{"substituent": "bromo", "molecule": "CC(=O)NCC(=O)NCBr", "length_of_the_c_o_bond_angstrom": 1.214}
{"substituent": "cyano", "molecule": "CC(=O)NCC(=O)NCC#N", "length_of_the_c_o_bond_angstrom": 1.216}
{"substituent": "ethyl", "molecule": "CCCNC(=O)CNC(C)=O", "length_of_the_c_o_bond_angstrom": 1.221}
{"substituent": "cyclopropyl", "molecule": "CC(=O)NCC(=O)NCC1CC1", "length_of_the_c_o_bond_angstrom": 1.220}